## Geometry and vibrations, computed (isolated molecules, Å, at the energy minimum)

### CC(C)(C)c1cnccc1CN, C10H16N2

Harmonic vibrations (cm^-1): 70, 97, 133, 164, 206, 216, 259, 271, 289, 312, 339, 354, 362, 380, 410, 477, 520, 550, 586, 617, 720, 787, 811, 853, 864, 892, 923, 946, 950, 952, 963, 995, 1048, 1052, 1070, 1096, 1139, 1145, 1180, 1236, 1244, 1252, 1270, 1299, 1344, 1369, 1392, 1402, 1407, 1433, 1444, 1488, 1495, 1499, 1506, 1516, 1522, 1531, 1534, 1596, 1635, 1670, 3033, 3034, 3038, 3070, 3101, 3105, 3112, 3117, 3130, 3143, 3161, 3162, 3181, 3214, 3499, 3580
Zero-point energy: 651 kJ/mol
Entropy at 298.15 K (vibrations below 60 cm^-1 counted as 60): 443.5 J/(mol K)
Rotational constants (GHz): 1.141, 0.907, 0.595

28
CC(C)(C)c1cnccc1CN
C -0.8704 1.7486 -1.0719
C -1.1527 0.5609 -0.1413
C -2.3022 0.9850 0.7791
C -1.6687 -0.6392 -0.9484
C 0.1129 0.2105 0.6504
C 0.1482 0.4324 2.0340
N 1.1901 0.2184 2.8409
C 2.3011 -0.2447 2.2710
C 2.3879 -0.5098 0.9157
C 1.2948 -0.2977 0.0760
C 1.4860 -0.7154 -1.3677
N 1.3139 -2.1513 -1.6014
H -0.0675 1.5486 -1.7775
H -1.7677 1.9921 -1.6433
H -0.5899 2.6256 -0.4883
H -3.1754 1.2056 0.1654
H -2.0636 1.8839 1.3462
H -2.5751 0.1941 1.4780
H -2.6359 -0.3903 -1.3870
H -1.0107 -0.9211 -1.7658
H -1.8094 -1.5050 -0.2995
H -0.7273 0.8124 2.5378
H 3.1489 -0.4065 2.9241
H 3.3157 -0.8852 0.5013
H 2.5026 -0.4581 -1.6653
H 0.8243 -0.1818 -2.0399
H 1.9873 -2.6666 -1.0487
H 0.4026 -2.4454 -1.2738

### CC(C)(C)c1cnccc1CO, C10H15NO

Harmonic vibrations (cm^-1): 50, 101, 120, 173, 217, 229, 244, 279, 290, 314, 328, 350, 373, 388, 409, 465, 515, 544, 585, 626, 727, 762, 816, 860, 868, 945, 950, 953, 962, 987, 1006, 1048, 1053, 1063, 1093, 1145, 1179, 1216, 1227, 1244, 1248, 1258, 1296, 1333, 1386, 1404, 1404, 1413, 1435, 1444, 1486, 1493, 1498, 1509, 1512, 1522, 1526, 1533, 1595, 1636, 3034, 3036, 3041, 3067, 3106, 3106, 3114, 3114, 3119, 3137, 3152, 3174, 3212, 3214, 3831
Zero-point energy: 617 kJ/mol
Entropy at 298.15 K (vibrations below 60 cm^-1 counted as 60): 443.9 J/(mol K)
Rotational constants (GHz): 1.160, 0.867, 0.564

27
CC(C)(C)c1cnccc1CO
C -1.5439 0.3198 -1.3976
C -0.0321 0.4462 -1.1659
C 0.3541 1.9035 -0.8764
C 0.6377 0.0719 -2.4925
C 0.4246 -0.4646 -0.0198
C 1.4764 -1.3647 -0.2309
N 1.9776 -2.2162 0.6674
C 1.4157 -2.2065 1.8733
C 0.3718 -1.3606 2.2107
C -0.1404 -0.4677 1.2720
C -1.2930 0.4084 1.7275
O -1.3118 0.6156 3.1283
H -1.8255 0.8946 -2.2808
H -2.1379 0.6897 -0.5673
H -1.8148 -0.7218 -1.5723
H 0.0224 2.5420 -1.6966
H -0.0857 2.2873 0.0408
H 1.4369 1.9951 -0.7908
H 1.7170 0.2148 -2.4634
H 0.2423 0.7182 -3.2759
H 0.4302 -0.9608 -2.7725
H 1.9570 -1.4084 -1.1961
H 1.8157 -2.9035 2.5985
H -0.0534 -1.3906 3.2027
H -2.2357 -0.0889 1.4998
H -1.2949 1.3626 1.2067
H -0.5103 1.0845 3.3712

### CC(C)(C)c1cnccc1Cc1ccccc1, C16H19N

Harmonic vibrations (cm^-1): 3, 47, 61, 95, 121, 177, 195, 209, 240, 242, 269, 317, 335, 344, 363, 378, 406, 410, 469, 474, 488, 550, 566, 592, 627, 641, 707, 726, 738, 771, 820, 836, 860, 862, 880, 907, 945, 950, 951, 959, 963, 989, 995, 1006, 1018, 1046, 1051, 1054, 1076, 1103, 1145, 1172, 1174, 1195, 1203, 1211, 1236, 1243, 1253, 1274, 1302, 1304, 1344, 1348, 1371, 1402, 1406, 1434, 1444, 1483, 1485, 1492, 1495, 1499, 1512, 1519, 1529, 1530, 1533, 1596, 1632, 1636, 1653, 3032, 3035, 3039, 3048, 3103, 3104, 3112, 3116, 3124, 3141, 3154, 3166, 3167, 3180, 3184, 3189, 3197, 3207, 3213
Zero-point energy: 816 kJ/mol
Entropy at 298.15 K (vibrations below 60 cm^-1 counted as 60): 514.9 J/(mol K)
Rotational constants (GHz): 0.753, 0.327, 0.275

36
CC(C)(C)c1cnccc1Cc1ccccc1
C -1.8857 0.7161 2.1987
C -1.8066 -0.3339 1.0811
C -2.9984 -1.2750 1.2871
C -2.0067 0.3145 -0.2953
C -0.4692 -1.0795 1.1557
C -0.4518 -2.4391 1.5008
N 0.6319 -3.2075 1.6254
C 1.8075 -2.6198 1.4045
C 1.9207 -1.2858 1.0586
C 0.7858 -0.4860 0.9229
C 1.0408 0.9413 0.5050
C 1.3786 1.1138 -0.9638
C 1.1710 0.1114 -1.9073
C 1.4701 0.3292 -3.2501
C 1.9822 1.5511 -3.6656
C 2.1955 2.5586 -2.7292
C 1.8956 2.3387 -1.3917
H -1.8234 0.2309 3.1731
H -2.8392 1.2434 2.1417
H -1.0910 1.4561 2.1473
H -2.9950 -1.7318 2.2762
H -3.9171 -0.6956 1.1946
H -3.0259 -2.0656 0.5374
H -1.9916 -0.4458 -1.0769
H -1.2523 1.0555 -0.5427
H -2.9795 0.8073 -0.3238
H -1.3813 -2.9536 1.6904
H 2.6873 -3.2416 1.5097
H 2.8985 -0.8563 0.8817
H 0.2025 1.5887 0.7440
H 1.8851 1.3126 1.0897
H 0.7778 -0.8467 -1.5959
H 1.3030 -0.4607 -3.9689
H 2.2169 1.7177 -4.7072
H 2.5978 3.5124 -3.0405
H 2.0660 3.1250 -0.6666

### CC(C)(C)c1cnccc1S(C)(=O)=O, C10H15NO2S

Harmonic vibrations (cm^-1): 56, 77, 126, 151, 176, 194, 224, 237, 252, 279, 284, 302, 330, 351, 357, 380, 411, 433, 452, 499, 536, 547, 574, 589, 684, 747, 758, 794, 859, 863, 949, 952, 957, 968, 976, 978, 1004, 1051, 1059, 1072, 1094, 1158, 1181, 1198, 1230, 1245, 1259, 1284, 1328, 1351, 1373, 1400, 1403, 1433, 1438, 1457, 1466, 1487, 1493, 1503, 1511, 1520, 1526, 1546, 1579, 1615, 3033, 3034, 3038, 3064, 3100, 3102, 3115, 3118, 3166, 3172, 3177, 3185, 3190, 3226, 3240
Zero-point energy: 631 kJ/mol
Entropy at 298.15 K (vibrations below 60 cm^-1 counted as 60): 481.5 J/(mol K)
Rotational constants (GHz): 0.803, 0.626, 0.418

29
CC(C)(C)c1cnccc1S(C)(=O)=O
C -0.5543 -1.5561 2.1947
C -0.4328 -1.1237 0.7268
C -1.6971 -1.6227 0.0127
C 0.8149 -1.8303 0.1825
C -0.3453 0.4059 0.5949
C -0.5994 1.1799 1.7408
N -0.6270 2.5106 1.8219
C -0.3992 3.1887 0.7026
C -0.1276 2.5626 -0.5017
C -0.0916 1.1700 -0.5678
S 0.3524 0.6117 -2.2222
C 2.1121 0.4719 -2.1273
O 0.0720 1.6983 -3.1131
O -0.1984 -0.6781 -2.5096
H -1.4793 -1.2115 2.6550
H -0.5657 -2.6449 2.2237
H 0.2879 -1.2145 2.7972
H -1.7784 -2.7033 0.1396
H -1.6782 -1.4016 -1.0488
H -2.5817 -1.1635 0.4555
H 0.7588 -2.8884 0.4389
H 1.7186 -1.4273 0.6434
H 0.8887 -1.7661 -0.8968
H -0.7979 0.6826 2.6753
H -0.4330 4.2679 0.7679
H 0.0428 3.1428 -1.3951
H 2.5214 1.4501 -1.8918
H 2.3891 -0.2643 -1.3803
H 2.4282 0.1534 -3.1188

### CC(C)(C)c1cnccc1[N+](=O)[O-], C9H12N2O2

Harmonic vibrations (cm^-1): 61, 69, 100, 153, 173, 220, 257, 268, 282, 315, 326, 363, 374, 378, 421, 476, 552, 560, 617, 682, 741, 752, 788, 852, 854, 879, 942, 950, 959, 967, 993, 1051, 1059, 1071, 1130, 1159, 1206, 1245, 1246, 1260, 1293, 1337, 1403, 1408, 1413, 1436, 1440, 1486, 1495, 1497, 1512, 1520, 1526, 1541, 1592, 1606, 1635, 3034, 3038, 3046, 3106, 3112, 3119, 3120, 3147, 3150, 3189, 3216, 3218
Zero-point energy: 535 kJ/mol
Entropy at 298.15 K (vibrations below 60 cm^-1 counted as 60): 451.9 J/(mol K)
Rotational constants (GHz): 0.972, 0.884, 0.551

25
CC(C)(C)c1cnccc1[N+](=O)[O-]
C -1.9389 -0.8455 0.1734
C -0.4839 -0.9336 -0.3054
C -0.4213 -0.7822 -1.8313
C 0.0378 -2.3367 0.0247
C 0.3508 0.1336 0.4060
C 1.1295 -0.1930 1.5274
N 1.8871 0.6463 2.2335
C 1.9365 1.9164 1.8344
C 1.2343 2.3809 0.7360
C 0.4369 1.4796 0.0518
N -0.3112 2.0598 -1.0717
O 0.3423 2.4664 -2.0188
O -1.5263 2.1290 -0.9643
H -1.9958 -1.0082 1.2500
H -2.3761 0.1232 -0.0537
H -2.5299 -1.6190 -0.3193
H -0.9622 0.0861 -2.1973
H 0.6099 -0.7267 -2.1803
H -0.8843 -1.6568 -2.2874
H -0.5312 -3.0612 -0.5564
H -0.0941 -2.5926 1.0746
H 1.0914 -2.4473 -0.2332
H 1.1416 -1.2127 1.8804
H 2.5615 2.5839 2.4116
H 1.2955 3.4102 0.4155

### CC(C)c1ccncc1C=O, C9H11NO

Harmonic vibrations (cm^-1): 64, 100, 141, 187, 220, 234, 274, 287, 307, 352, 417, 425, 478, 560, 600, 700, 736, 773, 855, 862, 920, 938, 951, 980, 1004, 1024, 1069, 1103, 1134, 1160, 1212, 1216, 1259, 1286, 1320, 1333, 1381, 1401, 1422, 1432, 1452, 1492, 1499, 1513, 1519, 1531, 1598, 1640, 1752, 2928, 3034, 3036, 3086, 3107, 3115, 3119, 3137, 3153, 3175, 3214
Zero-point energy: 480 kJ/mol
Entropy at 298.15 K (vibrations below 60 cm^-1 counted as 60): 414.5 J/(mol K)
Rotational constants (GHz): 1.472, 1.074, 0.686

22
CC(C)c1ccncc1C=O
C 1.3730 1.9224 0.4697
C 0.0722 1.1291 0.5121
C -1.0274 1.8682 -0.2553
C 0.2105 -0.2722 -0.0333
C 1.1999 -0.6008 -0.9543
C 1.2807 -1.8882 -1.4749
N 0.4587 -2.8843 -1.1411
C -0.4819 -2.5777 -0.2498
C -0.6628 -1.3188 0.3243
C -1.7732 -1.2217 1.2937
O -2.1507 -0.2224 1.8640
H 1.6709 2.1584 -0.5525
H 2.1903 1.3855 0.9506
H 1.2348 2.8678 0.9924
H -0.2512 1.0450 1.5482
H -1.1522 2.8726 0.1482
H -0.7593 1.9545 -1.3094
H -1.9805 1.3505 -0.1766
H 1.9202 0.1364 -1.2757
H 2.0509 -2.1308 -2.1959
H -1.1470 -3.3855 0.0356
H -2.2758 -2.1879 1.4801